Calculated bond dissociation enthalpies (gas phase, 298.15 K, machine-learned potential, ±0.02 eV)

O=Cc1ccnc(Br)c1:

bond	radicals formed	bond dissociation enthalpy (eV)
C-H	O=Cc1[c]cnc(Br)c1 + [H]	5.048
C-H	O=Cc1[c]c(Br)ncc1 + [H]	4.981
C-H	O=Cc1c[c]nc(Br)c1 + [H]	4.727
C-C	[CH]=O + Brc1c[c]ccn1	4.176
C-H	O=[C]c1ccnc(Br)c1 + [H]	3.978
C-Br	O=Cc1c[c]ncc1 + [Br]	3.350

O=Cc1ccnc(C(F)(F)F)c1:

bond	radicals formed	bond dissociation enthalpy (eV)
C-F	O=Cc1ccnc([C](F)F)c1 + [F]	5.121
C-H	O=Cc1[c]c(C(F)(F)F)ncc1 + [H]	4.990
C-H	O=Cc1[c]cnc(C(F)(F)F)c1 + [H]	4.971
C-H	O=Cc1c[c]nc(C(F)(F)F)c1 + [H]	4.724
C-C	O=Cc1c[c]ncc1 + F[C](F)F	4.499
C-C	[CH]=O + FC(F)(F)c1c[c]ccn1	4.179
C-H	O=[C]c1ccnc(C(F)(F)F)c1 + [H]	3.982

O=Cc1ccnc(CO)c1:

bond	radicals formed	bond dissociation enthalpy (eV)
C-H	O=Cc1[c]cnc(CO)c1 + [H]	4.979
C-H	O=Cc1[c]c(CO)ncc1 + [H]	4.938
C-H	O=Cc1c[c]nc(CO)c1 + [H]	4.721
O-H	[O]Cc1cc(C=O)ccn1 + [H]	4.603
C-C	O=Cc1c[c]ncc1 + [CH2]O	4.244
C-C	[CH]=O + OCc1c[c]ccn1	4.185
C-H	O=[C]c1ccnc(CO)c1 + [H]	3.968
C-O	[CH2]c1cc(C=O)ccn1 + [OH]	3.660
C-H	O=Cc1ccnc([CH]O)c1 + [H]	3.411

O=Cc1ccnc(Cl)c1:

bond	radicals formed	bond dissociation enthalpy (eV)
C-H	O=Cc1[c]cnc(Cl)c1 + [H]	5.053
C-H	O=Cc1[c]c(Cl)ncc1 + [H]	4.990
C-H	O=Cc1c[c]nc(Cl)c1 + [H]	4.726
C-C	[CH]=O + Clc1c[c]ccn1	4.181
C-Cl	O=Cc1c[c]ncc1 + [Cl]	4.015
C-H	O=[C]c1ccnc(Cl)c1 + [H]	3.976

O=Cc1ccnc([N+](=O)[O-])c1:

bond	radicals formed	bond dissociation enthalpy (eV)
C-H	O=Cc1[c]cnc([N+](=O)[O-])c1 + [H]	5.058
C-H	O=Cc1[c]c([N+](=O)[O-])ncc1 + [H]	5.024
C-H	O=Cc1c[c]nc([N+](=O)[O-])c1 + [H]	4.754
C-C	[CH]=O + O=[N+]([O-])c1c[c]ccn1	4.182
C-H	O=[C]c1ccnc([N+](=O)[O-])c1 + [H]	3.995
C-N	O=Cc1c[c]ncc1 + O=[N+][O-]	2.835

O=[N+]([O-])c1cc(C2CC2)ccn1:

bond	radicals formed	bond dissociation enthalpy (eV)
C-C	O=[N+]([O-])c1c[c]ccn1 + [CH]1CC1	4.986
C-H	O=[N+]([O-])c1[c]c(C2CC2)ccn1 + [H]	4.968
C-H	O=[N+]([O-])c1cc(C2CC2)[c]cn1 + [H]	4.940
C-H	O=[N+]([O-])c1cc(C2CC2)c[c]n1 + [H]	4.717
C-H	O=[N+]([O-])c1cc(C2[CH]C2)ccn1 + [H]	4.717
C-H	O=[N+]([O-])c1cc([C]2CC2)ccn1 + [H]	4.295
C-N	O=[N+][O-] + [c]1cc(C2CC2)ccn1	2.908

O=[N+]([O-])c1cc(Cc2ccccc2)ccn1:

bond	radicals formed	bond dissociation enthalpy (eV)
C-H	O=[N+]([O-])c1[c]c(Cc2ccccc2)ccn1 + [H]	4.986
C-H	O=[N+]([O-])c1cc(Cc2ccccc2)[c]cn1 + [H]	4.962
C-H	O=[N+]([O-])c1cc(Cc2cc[c]cc2)ccn1 + [H]	4.906
C-H	O=[N+]([O-])c1cc(Cc2c[c]ccc2)ccn1 + [H]	4.893
C-H	O=[N+]([O-])c1cc(Cc2[c]cccc2)ccn1 + [H]	4.889
C-H	O=[N+]([O-])c1cc(Cc2ccccc2)c[c]n1 + [H]	4.719
C-C	O=[N+]([O-])c1c[c]ccn1 + [CH2]c1ccccc1	4.001
C-C	[CH2]c1ccnc([N+](=O)[O-])c1 + [c]1ccccc1	3.986
C-H	O=[N+]([O-])c1cc([CH]c2ccccc2)ccn1 + [H]	3.625
C-N	O=[N+][O-] + [c]1cc(Cc2ccccc2)ccn1	2.892

O=[N+]([O-])c1cc(S)ccn1:

bond	radicals formed	bond dissociation enthalpy (eV)
C-H	O=[N+]([O-])c1[c]c(S)ccn1 + [H]	4.997
C-H	O=[N+]([O-])c1cc(S)[c]cn1 + [H]	4.971
C-H	O=[N+]([O-])c1cc(S)c[c]n1 + [H]	4.731
C-S	O=[N+]([O-])c1c[c]ccn1 + [SH]	3.841
S-H	O=[N+]([O-])c1cc([S])ccn1 + [H]	3.706
C-N	O=[N+][O-] + Sc1c[c]ncc1	2.859